## Computed geometry (gas phase, Å, at the energy minimum)

### CC[C@H]1CCC(=O)[C@@H](C(C)C)C1, C11H20O

32
CC[C@H]1CCC(=O)[C@@H](C(C)C)C1
C -2.05 -2.35 1.45
C -1.99 -0.86 1.75
C -1.47 -0.01 0.59
C -1.59 1.47 0.92
C -1.10 2.36 -0.22
C 0.30 1.98 -0.65
O 1.18 2.80 -0.76
C 0.51 0.50 -0.94
C 1.94 0.18 -1.36
C 2.93 0.23 -0.20
C 2.02 -1.17 -2.07
C -0.02 -0.33 0.24
H -1.06 -2.78 1.29
H -2.64 -2.54 0.56
H -2.51 -2.90 2.28
H -2.98 -0.51 2.02
H -1.35 -0.69 2.62
H -2.09 -0.22 -0.29
H -1.00 1.68 1.82
H -2.63 1.72 1.17
H -1.11 3.41 0.04
H -1.76 2.21 -1.09
H -0.15 0.28 -1.79
H 2.23 0.95 -2.07
H 2.76 -0.60 0.50
H 3.95 0.13 -0.57
H 2.85 1.17 0.35
H 1.34 -1.22 -2.92
H 3.03 -1.36 -2.43
H 1.77 -1.99 -1.39
H 0.09 -1.39 0.00
H 0.60 -0.15 1.13

Rotational constants (GHz): 1.157, 0.684, 0.487

### C/C(O)=C/C(=O)CC1CC1, C8H12O2

22
C/C(O)=C/C(=O)CC1CC1
C 2.47 2.73 -0.51
C 1.10 2.15 -0.61
O 0.14 3.06 -0.62
C 0.84 0.81 -0.67
C -0.52 0.33 -0.77
O -1.49 1.11 -0.79
C -0.75 -1.16 -0.79
C -0.49 -1.75 0.57
C -1.31 -2.93 1.03
C -1.52 -1.57 1.65
H 2.54 3.36 0.37
H 2.66 3.35 -1.38
H 3.22 1.95 -0.46
H -0.71 2.55 -0.69
H 1.66 0.11 -0.66
H -1.79 -1.32 -1.07
H -0.11 -1.62 -1.54
H 0.55 -1.74 0.89
H -2.06 -3.29 0.36
H -0.82 -3.68 1.63
H -1.18 -1.42 2.66
H -2.41 -1.03 1.38

Rotational constants (GHz): 2.991, 0.642, 0.596

### C/C(O)=C\C(=O)CC1CC1, C8H12O2

22
C/C(O)=C\C(=O)CC1CC1
C -0.23 3.39 0.80
C 0.11 2.24 1.68
O 0.22 2.65 2.97
C 0.31 0.96 1.33
C 0.22 0.39 -0.02
O -0.06 1.03 -1.02
C 0.53 -1.09 -0.10
C 0.28 -1.68 -1.45
C 0.07 -3.17 -1.57
C -1.08 -2.21 -1.78
H 0.54 4.15 0.90
H -0.30 3.06 -0.23
H -1.17 3.82 1.13
H 0.43 1.89 3.53
H 0.56 0.25 2.12
H 1.57 -1.22 0.21
H -0.07 -1.61 0.66
H 0.81 -1.20 -2.27
H 0.46 -3.67 -2.44
H 0.08 -3.75 -0.66
H -1.46 -2.08 -2.78
H -1.83 -2.16 -1.00

Rotational constants (GHz): 3.862, 0.548, 0.505

### CC(C)(C)[C@]12CCCN[C@H]1CSCC2, C12H23NS

37
CC(C)(C)[C@]12CCCN[C@H]1CSCC2
C 0.65 1.73 1.59
C 0.26 0.25 1.47
C 1.35 -0.56 2.19
C -1.00 0.05 2.32
C 0.13 -0.20 -0.05
C 1.57 -0.44 -0.58
C 1.70 -0.62 -2.09
C 1.04 0.54 -2.81
N -0.34 0.72 -2.40
C -0.51 0.91 -0.96
C -2.00 1.13 -0.73
S -2.98 -0.33 -1.17
C -2.16 -1.53 -0.09
C -0.64 -1.53 -0.20
H 1.52 1.99 0.98
H -0.17 2.40 1.31
H 0.91 1.95 2.63
H 1.20 -1.63 2.08
H 1.31 -0.33 3.26
H 2.36 -0.32 1.84
H -1.21 -1.01 2.47
H -0.82 0.48 3.31
H -1.89 0.53 1.92
H 1.98 -1.32 -0.08
H 2.20 0.40 -0.29
H 1.24 -1.56 -2.41
H 2.76 -0.69 -2.35
H 1.07 0.41 -3.89
H 1.58 1.46 -2.58
H -0.91 -0.06 -2.70
H 0.00 1.85 -0.73
H -2.22 1.44 0.28
H -2.33 1.91 -1.41
H -2.50 -1.37 0.93
H -2.54 -2.49 -0.41
H -0.40 -1.94 -1.19
H -0.24 -2.24 0.52

Rotational constants (GHz): 0.735, 0.646, 0.465

### CC(C)(C)[C@]12CCCN[C@@H]1CSCC2, C12H23NS

37
CC(C)(C)[C@]12CCCN[C@@H]1CSCC2
C 0.87 1.21 1.72
C -0.37 0.92 0.86
C -0.56 2.19 0.02
C -1.55 0.84 1.85
C -0.27 -0.44 0.04
C 0.45 -1.54 0.86
C 1.99 -1.51 0.88
C 2.58 -1.23 -0.50
N 1.90 -0.07 -1.09
C 0.50 -0.40 -1.31
C -0.08 0.44 -2.44
S -1.77 -0.02 -2.88
C -2.53 -0.20 -1.24
C -1.66 -1.02 -0.29
H 0.73 2.18 2.20
H 1.77 1.26 1.11
H 1.01 0.47 2.51
H -0.78 3.01 0.69
H 0.35 2.43 -0.51
H -1.38 2.13 -0.70
H -1.50 -0.06 2.47
H -2.52 0.85 1.35
H -1.51 1.70 2.51
H 0.07 -1.55 1.88
H 0.15 -2.50 0.42
H 2.35 -0.76 1.57
H 2.35 -2.47 1.23
H 2.46 -2.12 -1.13
H 3.64 -1.01 -0.41
H 2.33 0.14 -1.99
H 0.43 -1.44 -1.67
H 0.49 0.22 -3.35
H 0.00 1.50 -2.25
H -2.79 0.77 -0.83
H -3.46 -0.74 -1.44
H -2.21 -1.20 0.63
H -1.50 -1.99 -0.76

Rotational constants (GHz): 0.820, 0.589, 0.466

### Nc1cccc(C(=O)O)c1, C7H7NO2

17
Nc1cccc(C(=O)O)c1
N -1.51 0.64 -2.34
C -0.73 0.09 -1.33
C -0.27 -1.23 -1.42
C 0.47 -1.80 -0.39
C 0.76 -1.08 0.76
C 0.30 0.23 0.86
C 0.57 1.07 2.05
O 0.20 2.21 2.19
O 1.28 0.42 3.00
C -0.44 0.81 -0.17
H -1.36 0.24 -3.25
H -1.51 1.65 -2.37
H -0.49 -1.81 -2.31
H 0.81 -2.82 -0.49
H 1.32 -1.52 1.56
H 1.39 1.05 3.72
H -0.78 1.83 -0.06

Rotational constants (GHz): 2.696, 0.953, 0.705